Distorted molecules: calculated positions (Å) and forces (eV/Å, ±0.009); atoms in the order of the SMILES, hydrogens last

## CP(C)[C@@H](Cl)CC[N+](=O)[O-]

Energy above the relaxed shape: 1.268 eV

Positions:
C1 1.646 1.928 0.477
P2 0.007 1.323 0.931
C3 -0.844 2.688 -0.561
C4 -0.268 -0.059 -0.227
Cl5 0.418 -0.044 -1.895
C6 0.372 -1.191 0.565
C7 0.064 -2.577 0.021
N8 -1.398 -2.844 0.167
O9 -2.092 -2.757 -0.834
O10 -1.806 -3.093 1.291
H11 1.814 2.949 0.820
H12 2.250 1.269 1.099
H13 1.965 1.843 -0.562
H14 -1.906 2.477 -0.687
H15 -0.344 2.606 -1.526
H16 -0.747 3.708 -0.189
H17 -1.333 -0.248 -0.367
H18 0.030 -1.133 1.600
H19 1.456 -1.067 0.564
H20 0.570 -3.342 0.601
H21 0.291 -2.661 -1.037

Forces:
C1 1.043 -0.730 0.632
P2 -2.358 3.882 -3.534
C3 0.068 -0.717 1.880
C4 0.598 -1.114 0.327
Cl5 -0.072 0.215 0.379
C6 -0.083 -0.913 -0.408
C7 0.128 -0.156 0.062
N8 0.043 0.013 -0.023
O9 -0.011 0.005 0.007
O10 -0.016 0.009 0.025
H11 -0.242 -0.083 0.097
H12 0.857 0.220 -0.137
H13 -0.348 -0.103 0.040
H14 0.040 -0.147 0.100
H15 0.264 -0.370 0.323
H16 0.095 -0.114 0.132
H17 0.019 0.234 0.134
H18 -0.012 -0.103 -0.021
H19 0.012 0.000 -0.008
H20 -0.026 -0.032 -0.027
H21 -0.001 0.003 0.022

## O=C(Cc1ccco1)C(=O)CC(F)F

Energy above the relaxed shape: 0.503 eV

Positions:
O1 -0.493 -2.072 -1.295
C2 -0.767 -0.994 -0.763
C3 -1.726 -0.848 0.380
C4 -0.906 -0.594 1.636
C5 -0.629 0.585 2.279
C6 0.173 0.235 3.436
C7 0.257 -1.145 3.297
O8 -0.389 -1.662 2.229
C9 -0.147 0.269 -1.318
O10 -0.606 1.388 -0.962
C11 0.981 0.107 -2.336
C12 1.381 1.411 -2.953
F13 0.411 1.802 -3.826
F14 2.553 1.219 -3.628
H15 -2.252 -1.749 0.525
H16 -2.422 -0.008 0.174
H17 -0.939 1.582 2.004
H18 0.634 0.846 4.146
H19 0.771 -1.881 3.919
H20 0.735 -0.619 -3.059
H21 1.865 -0.268 -1.789
H22 1.525 2.267 -2.228

Forces:
O1 -0.214 1.391 0.692
C2 0.012 -1.707 -0.906
C3 0.759 1.435 0.500
C4 -1.784 2.149 -1.750
C5 0.367 -0.298 0.470
C6 -1.188 -2.831 -2.559
C7 1.468 0.186 2.229
O8 0.542 0.399 0.816
C9 -0.733 3.092 0.345
O10 1.330 -2.996 -0.986
C11 0.366 0.826 2.017
C12 -0.062 1.046 0.593
F13 0.429 -0.052 -0.130
F14 -0.424 0.208 -0.091
H15 -0.698 -1.100 -0.103
H16 0.541 -0.489 0.312
H17 -0.059 -0.264 -0.207
H18 0.435 0.601 0.880
H19 -0.279 0.332 -0.331
H20 -0.330 -0.784 -0.926
H21 -0.366 -0.037 -0.123
H22 -0.112 -1.107 -0.742

## CC(=O)CN

Energy above the relaxed shape: 0.375 eV

Positions:
C1 -0.529 -0.712 -1.526
C2 -0.171 -0.594 -0.067
O3 -0.245 -1.531 0.696
C4 0.296 0.775 0.405
N5 0.636 0.880 1.806
H6 -1.320 -0.005 -1.774
H7 -0.815 -1.602 -1.721
H8 0.334 -0.458 -2.142
H9 1.155 1.063 -0.204
H10 -0.489 1.497 0.162
H11 1.349 0.197 2.028
H12 -0.164 0.612 2.365

Forces:
C1 1.881 5.839 1.272
C2 0.048 0.168 0.008
O3 -0.018 -0.047 -0.023
C4 -0.018 -0.003 0.019
N5 -0.010 0.011 0.009
H6 0.040 0.072 0.024
H7 -1.962 -6.099 -1.330
H8 0.012 0.082 0.032
H9 0.003 -0.007 -0.007
H10 0.012 -0.017 0.005
H11 0.004 -0.003 -0.001
H12 0.008 0.003 -0.006

## CCc1cccc(/C=C/c2ccc(N)cc2)c1

Energy above the relaxed shape: 9.813 eV

Positions:
C1 -4.880 -1.513 -0.630
C2 -4.186 -0.405 -1.631
C3 -3.411 0.397 -0.882
C4 -3.820 1.560 -0.469
C5 -3.205 2.493 0.166
C6 -1.789 2.324 0.578
C7 -1.197 1.115 0.018
C8 0.295 0.917 0.297
C9 0.833 -0.160 0.099
C10 2.356 -0.264 0.256
C11 2.889 -1.614 0.176
C12 4.072 -1.915 0.357
C13 5.143 -0.747 0.687
N14 6.400 -1.096 0.970
C15 4.615 0.332 0.842
C16 3.142 0.608 0.736
C17 -1.999 0.225 -0.807
H18 -5.358 -1.074 -0.062
H19 -5.351 -2.409 -1.255
H20 -4.012 -2.092 -0.126
H21 -3.516 -0.978 -2.376
H22 -4.904 -0.128 -2.107
H23 -5.049 1.966 -0.469
H24 -3.710 3.477 0.590
H25 -1.302 3.104 0.941
H26 0.704 1.911 0.638
H27 0.467 -1.045 -0.435
H28 2.298 -2.287 -0.251
H29 4.614 -2.890 0.229
H30 6.886 -0.458 1.502
H31 6.700 -2.102 1.189
H32 5.079 1.242 1.119
H33 2.805 1.750 0.710
H34 -1.543 -0.725 -1.070

Forces:
C1 10.712 -9.828 -11.598
C2 4.923 -10.965 2.107
C3 6.454 0.801 -0.037
C4 -9.259 3.259 0.356
C5 5.316 5.785 5.419
C6 -4.390 -5.049 -4.830
C7 -0.304 1.376 0.336
C8 -7.017 8.324 0.810
C9 7.363 -6.842 -2.148
C10 -4.423 -4.801 -0.285
C11 -5.047 3.884 -0.920
C12 11.511 -0.211 1.540
C13 -0.722 -11.936 -1.003
N14 2.280 -3.878 -0.623
C15 -6.726 10.720 1.393
C16 4.125 6.048 0.031
C17 0.311 0.544 2.723
H18 -8.821 7.097 9.878
H19 0.294 2.331 1.333
H20 -1.359 1.222 -0.419
H21 -1.118 0.561 1.080
H22 -8.035 4.411 -5.393
H23 3.111 -2.002 -0.772
H24 0.881 -2.254 -1.252
H25 2.337 2.872 1.963
H26 0.186 -1.643 -0.131
H27 -0.587 0.492 0.657
H28 -2.838 -3.010 -1.230
H29 -1.173 0.756 0.035
H30 1.255 1.409 1.187
H31 -1.188 2.357 -0.681
H32 1.143 0.522 0.325
H33 0.913 -2.514 0.623
H34 -0.107 0.163 -0.476

## C[S@@](=O)[C@@H]1N[C@@H]1CF

Energy above the relaxed shape: 6.380 eV

Positions:
C1 -2.351 1.023 -0.056
S2 -1.258 -0.563 0.030
O3 -0.948 -1.141 -1.274
C4 -0.002 0.477 0.317
N5 0.938 0.887 -0.640
C6 1.437 0.014 0.580
C7 1.840 -1.238 0.375
F8 1.739 -1.881 1.508
H9 -1.914 1.521 -1.121
H10 -3.382 0.684 -0.639
H11 -2.547 1.517 0.691
H12 -0.118 1.537 1.127
H13 0.828 0.193 -1.275
H14 2.136 0.610 0.769
H15 2.764 -1.583 -0.251
H16 1.056 -1.913 -0.538

Forces:
C1 -0.028 -6.601 -14.429
S2 -3.379 -0.113 1.320
O3 -0.530 -0.046 -1.244
C4 4.487 6.367 6.216
N5 0.383 0.600 1.156
C6 -6.627 2.967 -3.617
C7 0.141 -8.933 -7.683
F8 0.357 -2.035 2.804
H9 -0.597 -0.539 3.418
H10 2.157 0.410 2.030
H11 -1.328 5.122 7.844
H12 -0.646 -3.482 -2.259
H13 -0.259 -2.366 -3.803
H14 5.040 5.083 3.795
H15 -0.726 1.502 1.815
H16 1.557 2.064 2.639

## NC(=O)/C=C\[C@@H](O)c1ccco1

Energy above the relaxed shape: 6.075 eV

Positions:
N1 4.106 -0.160 -0.655
C2 2.715 -0.312 -0.714
O3 2.224 -0.464 -1.823
C4 1.983 -0.340 0.632
C5 0.749 -0.065 0.732
C6 -0.250 -0.085 -0.534
O7 -0.258 -1.269 -1.168
C8 -1.561 0.191 -0.035
C9 -2.858 -0.356 -0.099
C10 -3.579 0.415 0.582
C11 -3.149 1.329 1.207
O12 -1.868 1.233 0.866
H13 4.579 0.124 0.229
H14 4.569 -0.065 -1.512
H15 2.723 -0.526 1.401
H16 0.406 -0.265 1.775
H17 0.005 0.834 -1.008
H18 0.467 -1.215 -1.550
H19 -3.088 -1.354 -0.837
H20 -4.889 0.089 0.772
H21 -3.501 2.012 1.919

Forces:
N1 -1.460 0.151 3.103
C2 1.549 -0.074 -0.153
O3 -0.608 0.056 0.414
C4 5.817 -0.155 -2.688
C5 -4.465 -1.310 1.055
C6 0.894 2.146 4.343
O7 -9.833 -0.946 4.458
C8 -6.540 0.660 2.919
C9 7.148 -8.448 -8.543
C10 -19.587 -7.502 -0.788
C11 5.458 7.294 4.532
O12 7.017 2.603 0.159
H13 -0.696 -0.408 -1.482
H14 0.651 0.170 -1.076
H15 -0.585 0.049 0.593
H16 -0.630 0.808 -0.997
H17 0.790 0.272 -1.713
H18 10.767 -0.388 -6.373
H19 0.375 3.196 2.506
H20 3.883 1.026 -0.785
H21 0.055 0.799 0.515

## CC(=O)CN(C)C(=O)CCC#N

Energy above the relaxed shape: 0.379 eV

Positions:
C1 1.825 0.626 3.162
C2 1.235 0.856 1.818
O3 1.898 1.167 0.862
C4 -0.307 0.591 1.691
N5 -0.726 0.521 0.338
C6 -1.014 1.785 -0.298
C7 -0.392 -0.633 -0.285
O8 0.089 -1.546 0.287
C9 -0.643 -0.654 -1.784
C10 -0.247 -2.072 -2.343
C11 -0.505 -2.153 -3.792
N12 -0.757 -2.176 -4.912
H13 1.217 1.148 3.956
H14 2.823 1.046 3.175
H15 1.853 -0.395 3.401
H16 -0.477 -0.336 2.235
H17 -0.780 1.428 2.175
H18 -1.591 1.556 -1.242
H19 -1.598 2.384 0.339
H20 -0.079 2.288 -0.620
H21 -1.730 -0.527 -1.996
H22 -0.042 0.075 -2.291
H23 -0.824 -2.847 -1.826
H24 0.789 -2.256 -2.134

Forces:
C1 -0.427 2.206 0.969
C2 -0.952 -0.586 -0.360
O3 0.041 0.191 -0.294
C4 1.719 0.164 0.638
N5 -0.291 0.236 0.712
C6 0.547 -1.238 -2.841
C7 -1.015 2.535 -2.519
O8 1.273 -2.761 1.723
C9 -0.835 -1.986 -0.382
C10 -0.807 0.724 0.168
C11 0.213 0.111 1.465
N12 -0.162 -0.039 -0.979
H13 0.500 -0.560 -0.752
H14 0.163 -0.062 0.047
H15 -0.026 -1.422 0.223
H16 -0.337 0.080 -0.065
H17 -0.442 0.201 0.366
H18 0.454 0.545 1.083
H19 -0.627 0.743 0.718
H20 -0.495 -0.048 0.395
H21 0.826 0.306 0.072
H22 0.050 0.604 -0.212
H23 0.137 0.190 -0.180
H24 0.494 -0.135 0.003

## CC(=O)CC/C(=N/O)C(=O)O

Energy above the relaxed shape: 0.352 eV

Positions:
C1 2.478 1.702 -0.040
C2 1.652 0.589 0.523
O3 1.982 -0.551 0.552
C4 0.222 0.985 1.055
C5 -0.687 -0.183 1.195
C6 -1.111 -0.684 -0.135
N7 -0.690 -0.169 -1.191
O8 -1.147 -0.765 -2.390
C9 -2.026 -1.900 -0.038
O10 -2.492 -2.200 1.029
O11 -2.276 -2.642 -1.125
H12 2.046 2.102 -0.916
H13 2.558 2.558 0.696
H14 3.490 1.317 -0.264
H15 -0.109 1.796 0.459
H16 0.460 1.405 2.056
H17 -1.604 0.153 1.753
H18 -0.244 -0.958 1.762
H19 -0.622 -0.283 -3.064
H20 -1.842 -2.239 -1.863

Forces:
C1 1.586 0.316 1.680
C2 -2.347 1.431 0.106
O3 0.967 -1.590 0.010
C4 2.880 0.139 1.111
C5 -1.564 1.835 -0.215
C6 -1.284 -2.206 0.960
N7 0.938 1.218 -1.557
O8 0.654 0.739 -0.429
C9 -0.332 -0.422 0.193
O10 0.058 0.116 -0.087
O11 -0.301 -0.178 1.092
H12 -0.627 0.325 -1.012
H13 -0.093 -0.954 -0.706
H14 -0.521 0.295 0.106
H15 -0.722 0.609 -0.564
H16 -0.307 -0.102 -0.373
H17 0.719 -0.529 -0.506
H18 0.455 -0.888 0.475
H19 -0.587 -0.541 0.703
H20 0.431 0.389 -0.989